## Conformers, calculated (isolated molecules, atoms numbered as in the SMILES, hydrogens last, ±0.1 kcal/mol)

### COC/C=N/CC(F)F

| conformer | shape | ΔE (kcal/mol) |
| --- | --- | --- |
| 1 | C1-O2-C3-C4 -70°; O2-C3-C4-N5 129°; C4-N5-C6-C7 120°; N5-C6-C7-F8 -67° | 0.00 |
| 2 | C1-O2-C3-C4 71°; O2-C3-C4-N5 -127°; C4-N5-C6-C7 -118°; N5-C6-C7-F8 -174° | 0.01 |
| 3 | C1-O2-C3-C4 -178°; O2-C3-C4-N5 -149°; C4-N5-C6-C7 116°; N5-C6-C7-F8 -69° | 0.21 |
| 4 | C1-O2-C3-C4 -71°; O2-C3-C4-N5 135°; C4-N5-C6-C7 -116°; N5-C6-C7-F8 -175° | 0.33 |
| 5 | C1-O2-C3-C4 179°; O2-C3-C4-N5 -152°; C4-N5-C6-C7 -125°; N5-C6-C7-F8 -174° | 0.42 |

### COC/C=N\CC1CCC1

| conformer | shape | ΔE (kcal/mol) |
| --- | --- | --- |
| 1 | C1-O2-C3-C4 73°; O2-C3-C4-N5 -155°; C4-N5-C6-C7 114°; N5-C6-C7-C8 -177° | 0.00 |
| 2 | C1-O2-C3-C4 -71°; O2-C3-C4-N5 143°; C4-N5-C6-C7 100°; N5-C6-C7-C8 -74° | 0.16 |
| 3 | C1-O2-C3-C4 -72°; O2-C3-C4-N5 154°; C4-N5-C6-C7 105°; N5-C6-C7-C8 -178° | 0.16 |
| 4 | C1-O2-C3-C4 74°; O2-C3-C4-N5 -164°; C4-N5-C6-C7 99°; N5-C6-C7-C8 169° | 0.46 |

### COC/C=N/C[C@@H]1CO1

| conformer | shape | ΔE (kcal/mol) |
| --- | --- | --- |
| 1 | C1-O2-C3-C4 69°; O2-C3-C4-N5 -129°; C4-N5-C6-C7 -110°; N5-C6-C7-C8 146° | 0.00 |
| 2 | C1-O2-C3-C4 178°; O2-C3-C4-N5 135°; C4-N5-C6-C7 -116°; N5-C6-C7-C8 150° | 0.42 |
| 3 | C1-O2-C3-C4 -179°; O2-C3-C4-N5 -142°; C4-N5-C6-C7 103°; N5-C6-C7-C8 16° | 0.45 |
| 4 | C1-O2-C3-C4 74°; O2-C3-C4-N5 -131°; C4-N5-C6-C7 103°; N5-C6-C7-C8 16° | 0.51 |

### COC/C=N\C[C@@H]1CO1

| conformer | shape | ΔE (kcal/mol) |
| --- | --- | --- |
| 1 | C1-O2-C3-C4 178°; O2-C3-C4-N5 176°; C4-N5-C6-C7 95°; N5-C6-C7-C8 16° | 0.00 |
| 2 | C1-O2-C3-C4 74°; O2-C3-C4-N5 -159°; C4-N5-C6-C7 93°; N5-C6-C7-C8 18° | 0.38 |
| 3 | C1-O2-C3-C4 -72°; O2-C3-C4-N5 141°; C4-N5-C6-C7 84°; N5-C6-C7-C8 19° | 0.49 |
| 4 | C1-O2-C3-C4 -72°; O2-C3-C4-N5 150°; C4-N5-C6-C7 -98°; N5-C6-C7-C8 150° | 0.86 |
| 5 | C1-O2-C3-C4 72°; O2-C3-C4-N5 -149°; C4-N5-C6-C7 -88°; N5-C6-C7-C8 148° | 1.02 |